Deprotonation enthalpies, calculated (isolated molecules, 298.15 K, machine-learned potential, ±0.6 kcal/mol)

COC(=O)c1ccc(NS(=O)(=O)c2ncc[nH]2)cn1:

{"ion_formed": "COC(=O)c1ccc([N-]S(=O)(=O)c2ncc[nH]2)cn1", "atom": "N", "deprotonation_enthalpy_kcal_per_mol": 321.7}
{"ion_formed": "COC(=O)c1ccc(NS(=O)(=O)c2ncc[n-]2)cn1", "atom": "N", "deprotonation_enthalpy_kcal_per_mol": 325.0}

CP(C)COc1nnc(OCOC(F)(F)F)[nH]1:

{"ion_formed": "CP(C)COc1nnc(OCOC(F)(F)F)[n-]1", "atom": "N", "deprotonation_enthalpy_kcal_per_mol": 325.8}

C=C(CC)c1c(C(N)=O)cc(Cl)c(CC(=O)c2ccccc2)c1O:

{"ion_formed": "C=C(CC)c1c(C(N)=O)cc(Cl)c([CH-]C(=O)c2ccccc2)c1O", "atom": "C", "deprotonation_enthalpy_kcal_per_mol": 325.8}
{"ion_formed": "C=C(CC)c1c(C(N)=O)cc(Cl)c(CC(=O)c2ccccc2)c1[O-]", "atom": "O", "deprotonation_enthalpy_kcal_per_mol": 327.7}
{"ion_formed": "C=C(CC)c1c(C([NH-])=O)cc(Cl)c(CC(=O)c2ccccc2)c1O", "atom": "N", "deprotonation_enthalpy_kcal_per_mol": 346.0}

NC(=O)CF:

{"ion_formed": "[NH-]C(=O)CF", "atom": "N", "deprotonation_enthalpy_kcal_per_mol": 358.0}
{"ion_formed": "NC(=O)[CH-]F", "atom": "C", "deprotonation_enthalpy_kcal_per_mol": 376.0}

COC(=O)c1c(S)cccc1C(C)(C)C:

{"ion_formed": "COC(=O)c1c([S-])cccc1C(C)(C)C", "atom": "S", "deprotonation_enthalpy_kcal_per_mol": 334.3}

OC(c1ccccc1)C1CC1:

{"ion_formed": "[O-]C(c1ccccc1)C1CC1", "atom": "O", "deprotonation_enthalpy_kcal_per_mol": 364.9}

CC(=O)COC(=O)C(N)C(F)(F)F:

{"ion_formed": "CC(=O)COC(=O)[C-](N)C(F)(F)F", "atom": "C", "deprotonation_enthalpy_kcal_per_mol": 345.6}
{"ion_formed": "[CH2-]C(=O)COC(=O)C(N)C(F)(F)F", "atom": "C", "deprotonation_enthalpy_kcal_per_mol": 349.7}
{"ion_formed": "CC(=O)[CH-]OC(=O)C(N)C(F)(F)F", "atom": "C", "deprotonation_enthalpy_kcal_per_mol": 350.2}
{"ion_formed": "CC(=O)COC(=O)C([NH-])C(F)(F)F", "atom": "N", "deprotonation_enthalpy_kcal_per_mol": 365.0}